**Computed proton affinities of CC(C)(C)C1CC(N)CCC1=O (isolated molecules, 298.15 K, from a machine-learned potential, ±0.02 eV)**

ion formed	atom	proton affinity (eV)
CC(C)(C)C1CC([NH3+])CCC1=O	N	9.428